Calculated positions (Å) and forces (eV/Å, ±0.009), one bond to hydrogen stretched or pressed. Atoms in the order of the SMILES, hydrogens last

| molecule | bond | relaxed length (Å) | length (Å) | force on H, away from its neighbour (eV/Å) | energy above the relaxed shape (eV) |
| --- | --- | --- | --- | --- | --- |
| CC(=O)NCC(=O)N(C)CC1CC1 | C5–H19 | 1.093 | 1.421 | -4.280 | 0.960 |
| CP(C)/C=C\C=N\B(O)O | O10–H21 | 0.958 | 0.844 | 9.194 | 0.462 |

CC(=O)NCC(=O)N(C)CC1CC1

| atom | x (Å) | y (Å) | z (Å) | Fx (eV/Å) | Fy (eV/Å) | Fz (eV/Å) |
| --- | --- | --- | --- | --- | --- | --- |
| C1 | -3.458 | 2.117 | 2.771 | 0.010 | -0.031 | 0.005 |
| C2 | -2.373 | 2.376 | 1.757 | -0.076 | 0.214 | 0.000 |
| O3 | -2.282 | 3.436 | 1.155 | -0.020 | -0.086 | 0.057 |
| N4 | -1.500 | 1.364 | 1.554 | 0.360 | 0.071 | -0.434 |
| C5 | -0.442 | 1.493 | 0.595 | -1.564 | 0.661 | -2.849 |
| C6 | 0.310 | 0.174 | 0.535 | -0.108 | 0.038 | -0.302 |
| O7 | -0.026 | -0.763 | 1.250 | -0.031 | 0.017 | 0.050 |
| N8 | 1.351 | 0.111 | -0.327 | 0.016 | 0.023 | 0.002 |
| C9 | 1.639 | 1.154 | -1.292 | 0.058 | 0.015 | -0.003 |
| C10 | 2.028 | -1.167 | -0.518 | 0.019 | 0.009 | 0.040 |
| C11 | 1.532 | -1.918 | -1.722 | 0.009 | 0.015 | -0.041 |
| C12 | 1.527 | -3.419 | -1.676 | 0.004 | -0.002 | 0.016 |
| C13 | 0.231 | -2.660 | -1.613 | -0.027 | -0.001 | 0.020 |
| H14 | -3.408 | 1.118 | 3.201 | -0.001 | 0.018 | -0.005 |
| H15 | -3.376 | 2.856 | 3.564 | 0.006 | 0.003 | 0.007 |
| H16 | -4.422 | 2.255 | 2.288 | -0.014 | -0.003 | -0.010 |
| H17 | -1.571 | 0.475 | 2.019 | -0.017 | -0.057 | -0.066 |
| H18 | 0.232 | 2.307 | 0.871 | -0.186 | 0.113 | -0.331 |
| H19 | -0.966 | 1.821 | -0.684 | 1.598 | -0.983 | 3.847 |
| H20 | 2.701 | 1.119 | -1.532 | 0.000 | -0.018 | 0.011 |
| H21 | 1.073 | 1.024 | -2.216 | -0.026 | -0.005 | 0.000 |
| H22 | 1.422 | 2.135 | -0.885 | -0.005 | 0.003 | -0.003 |
| H23 | 3.098 | -0.965 | -0.603 | -0.019 | -0.009 | 0.001 |
| H24 | 1.858 | -1.756 | 0.380 | 0.002 | 0.005 | -0.009 |
| H25 | 1.756 | -1.470 | -2.682 | -0.007 | -0.008 | 0.020 |
| H26 | 1.876 | -3.887 | -0.768 | -0.002 | 0.001 | -0.002 |
| H27 | 1.760 | -3.955 | -2.583 | 0.003 | 0.001 | -0.004 |
| H28 | -0.412 | -2.688 | -2.479 | 0.003 | 0.000 | -0.005 |
| H29 | -0.276 | -2.611 | -0.660 | 0.012 | -0.003 | -0.017 |

CP(C)/C=C\C=N\B(O)O

| atom | x (Å) | y (Å) | z (Å) | Fx (eV/Å) | Fy (eV/Å) | Fz (eV/Å) |
| --- | --- | --- | --- | --- | --- | --- |
| C1 | 2.909 | -0.469 | -1.298 | 0.006 | 0.009 | 0.007 |
| P2 | 1.487 | -0.906 | -0.218 | 0.011 | -0.003 | 0.008 |
| C3 | 1.396 | -2.703 | -0.598 | 0.002 | 0.004 | -0.026 |
| C4 | 0.150 | -0.348 | -1.325 | 0.003 | -0.007 | -0.030 |
| C5 | -0.920 | 0.377 | -0.959 | -0.008 | 0.001 | 0.003 |
| C6 | -1.183 | 0.839 | 0.403 | -0.024 | 0.015 | -0.011 |
| N7 | -2.227 | 1.522 | 0.669 | -0.013 | 0.043 | 0.018 |
| B8 | -2.510 | 1.949 | 2.029 | 0.022 | -0.109 | 0.161 |
| O9 | -2.434 | 1.060 | 3.057 | -0.007 | 0.009 | 0.002 |
| O10 | -2.897 | 3.233 | 2.282 | 0.658 | -4.991 | 7.496 |
| H11 | 3.044 | 0.611 | -1.309 | -0.002 | -0.005 | -0.001 |
| H12 | 2.767 | -0.822 | -2.320 | -0.001 | -0.005 | -0.007 |
| H13 | 3.813 | -0.920 | -0.891 | -0.005 | 0.004 | -0.001 |
| H14 | 1.369 | -2.891 | -1.673 | -0.001 | 0.002 | 0.023 |
| H15 | 0.506 | -3.128 | -0.138 | -0.007 | -0.003 | -0.001 |
| H16 | 2.269 | -3.197 | -0.173 | 0.002 | -0.003 | 0.000 |
| H17 | 0.232 | -0.638 | -2.372 | -0.001 | 0.005 | 0.025 |
| H18 | -1.670 | 0.660 | -1.688 | 0.002 | -0.003 | 0.006 |
| H19 | -0.446 | 0.568 | 1.163 | 0.018 | -0.006 | 0.010 |
| H20 | -2.694 | 1.459 | 3.890 | 0.005 | -0.008 | -0.027 |
| H21 | -2.953 | 3.682 | 1.570 | -0.658 | 5.051 | -7.656 |